Enthalpies of homolysis (computed, gas phase, 298.15 K, ±2 kJ/mol)

C=CC1C=CC=CC1=O

bond	radicals formed	enthalpy of homolysis (kJ/mol)
C-C	[CH]=C + O=C1[CH]C=CC=C1	286
C-H	[CH]=CC1C=CC=CC1=O + [H]	465
C-H	C=[C]C1C=CC=CC1=O + [H]	459
C-H	C=C[C]1C=CC=CC1=O + [H]	263
C-H	C=CC1[C]=CC=CC1=O + [H]	461
C-H	C=CC1C=[C]C=CC1=O + [H]	470
C-H	C=CC1C=C[C]=CC1=O + [H]	461
C-H	C=CC1C=CC=[C]C1=O + [H]	476

CC1C=CC=CC1=O

bond	radicals formed	enthalpy of homolysis (kJ/mol)
C-C	[CH3] + O=C1[CH]C=CC=C1	245
C-H	[CH2]C1C=CC=CC1=O + [H]	427
C-H	C[C]1C=CC=CC1=O + [H]	275
C-H	CC1[C]=CC=CC1=O + [H]	461
C-H	CC1C=[C]C=CC1=O + [H]	470
C-H	CC1C=C[C]=CC1=O + [H]	461
C-H	CC1C=CC=[C]C1=O + [H]	476

CCC1C=CC=CC1=O

bond	radicals formed	enthalpy of homolysis (kJ/mol)
C-C	[CH3] + [CH2]C1C=CC=CC1=O	378
C-C	[CH2]C + O=C1[CH]C=CC=C1	243
C-H	[CH2]CC1C=CC=CC1=O + [H]	425
C-H	C[CH]C1C=CC=CC1=O + [H]	413
C-H	CC[C]1C=CC=CC1=O + [H]	278
C-H	CCC1[C]=CC=CC1=O + [H]	460
C-H	CCC1C=[C]C=CC1=O + [H]	470
C-H	CCC1C=C[C]=CC1=O + [H]	460
C-H	CCC1C=CC=[C]C1=O + [H]	476

COC1C=CC=CC1=O

bond	radicals formed	enthalpy of homolysis (kJ/mol)
C-O	[CH3] + [O]C1C=CC=CC1=O	353
C-O	C[O] + O=C1[CH]C=CC=C1	215
C-H	[CH2]OC1C=CC=CC1=O + [H]	408
C-H	CO[C]1C=CC=CC1=O + [H]	255
C-H	COC1[C]=CC=CC1=O + [H]	467
C-H	COC1C=[C]C=CC1=O + [H]	471
C-H	COC1C=C[C]=CC1=O + [H]	461
C-H	COC1C=CC=[C]C1=O + [H]	473

N#CC1C=CC=CC1=O

bond	radicals formed	enthalpy of homolysis (kJ/mol)
C-C	[C]#N + O=C1[CH]C=CC=C1	349
C-H	N#C[C]1C=CC=CC1=O + [H]	270
C-H	N#CC1[C]=CC=CC1=O + [H]	468
C-H	N#CC1C=[C]C=CC1=O + [H]	472
C-H	N#CC1C=C[C]=CC1=O + [H]	463
C-H	N#CC1C=CC=[C]C1=O + [H]	478

NC1C=CC=CC1=O

bond	radicals formed	enthalpy of homolysis (kJ/mol)
C-N	[NH2] + O=C1[CH]C=CC=C1	231
N-H	[NH]C1C=CC=CC1=O + [H]	419
C-H	N[C]1C=CC=CC1=O + [H]	227
C-H	NC1[C]=CC=CC1=O + [H]	467
C-H	NC1C=[C]C=CC1=O + [H]	470
C-H	NC1C=C[C]=CC1=O + [H]	461
C-H	NC1C=CC=[C]C1=O + [H]	473

O=C1C=CC=CC1CO

bond	radicals formed	enthalpy of homolysis (kJ/mol)
C-C	O=C1[CH]C=CC=C1 + [CH2]O	241
C-O	[CH2]C1C=CC=CC1=O + [OH]	406
C-H	O=C1[C]=CC=CC1CO + [H]	478
C-H	O=C1C=[C]C=CC1CO + [H]	462
C-H	O=C1C=C[C]=CC1CO + [H]	471
C-H	O=C1C=CC=[C]C1CO + [H]	463
C-H	O=C1C=CC=C[C]1CO + [H]	285
C-H	O=C1C=CC=CC1[CH]O + [H]	394
O-H	[O]CC1C=CC=CC1=O + [H]	448

O=C1C=CC=CC1S

bond	radicals formed	enthalpy of homolysis (kJ/mol)
C-S	O=C1[CH]C=CC=C1 + [SH]	179
C-H	O=C1[C]=CC=CC1S + [H]	477
C-H	O=C1C=[C]C=CC1S + [H]	463
C-H	O=C1C=C[C]=CC1S + [H]	471
C-H	O=C1C=CC=[C]C1S + [H]	465
C-H	O=C1C=CC=C[C]1S + [H]	256
S-H	O=C1C=CC=CC1[S] + [H]	367